Enthalpies of isomers, computed (gas phase, 298.15 K)

**C12H12O3 (±0.2 kcal/mol)**

{"isomer": "COC(=O)C/C=C/c1cccc(C=O)c1", "delta_h_relative_to_the_lowest_isomer_listed_kcal_per_mol": 0.0}
{"isomer": "COC(=O)C/C=C\\c1cccc(C=O)c1", "delta_h_relative_to_the_lowest_isomer_listed_kcal_per_mol": 1.0}

**C8H11FO (±0.5 kcal/mol)**

{"isomer": "C=C[C@@H]1C[C@@H](F)CCC1=O", "delta_h_relative_to_the_lowest_isomer_listed_kcal_per_mol": 0.0}
{"isomer": "C=C/C=C(/C(=O)F)C(C)C", "delta_h_relative_to_the_lowest_isomer_listed_kcal_per_mol": 0.3}
{"isomer": "CC(C)c1ccc(CF)o1", "delta_h_relative_to_the_lowest_isomer_listed_kcal_per_mol": 2.6}
{"isomer": "CC(C)(C)c1ccc(F)o1", "delta_h_relative_to_the_lowest_isomer_listed_kcal_per_mol": 3.0}
{"isomer": "C=C[C@@H]1CCC(=O)[C@@H](F)C1", "delta_h_relative_to_the_lowest_isomer_listed_kcal_per_mol": 3.4}
{"isomer": "CC(C)(C)c1ccoc1F", "delta_h_relative_to_the_lowest_isomer_listed_kcal_per_mol": 6.5}
{"isomer": "CC(C)(C)c1occc1F", "delta_h_relative_to_the_lowest_isomer_listed_kcal_per_mol": 7.1}
{"isomer": "C=CC[C@@H]1CC[C@@H](F)C1=O", "delta_h_relative_to_the_lowest_isomer_listed_kcal_per_mol": 8.2}
{"isomer": "CC(C)(C)c1cocc1F", "delta_h_relative_to_the_lowest_isomer_listed_kcal_per_mol": 8.9}
{"isomer": "O=C1[C@@H](F)CC[C@@H]1C1CC1", "delta_h_relative_to_the_lowest_isomer_listed_kcal_per_mol": 15.0}

**C16H23N5O2S (±0.3 kcal/mol)**

{"isomer": "CC(C)[C@@]1([C@H](O)c2cncs2)CCCCN1C(=O)Nc1cc[nH]n1", "delta_h_relative_to_the_lowest_isomer_listed_kcal_per_mol": 0.0}
{"isomer": "CC(C)[C@@]1([C@@H](O)c2cncs2)CCCCN1C(=O)Nc1cc[nH]n1", "delta_h_relative_to_the_lowest_isomer_listed_kcal_per_mol": 4.7}

**C12H16N2O2 (±0.7 kcal/mol)**

{"isomer": "CC(C)c1cccc(C(=O)NCC(N)=O)c1", "delta_h_relative_to_the_lowest_isomer_listed_kcal_per_mol": 0.0}
{"isomer": "CC(C)CNC(=O)c1cccc(C(N)=O)c1", "delta_h_relative_to_the_lowest_isomer_listed_kcal_per_mol": 0.4}
{"isomer": "CC(=O)NCCc1cccc(NC(C)=O)c1", "delta_h_relative_to_the_lowest_isomer_listed_kcal_per_mol": 2.2}
{"isomer": "CCCNC(=O)c1cccc(NC(C)=O)c1", "delta_h_relative_to_the_lowest_isomer_listed_kcal_per_mol": 4.9}
{"isomer": "CC(=O)CNC(=O)c1cccc(N(C)C)c1", "delta_h_relative_to_the_lowest_isomer_listed_kcal_per_mol": 27.6}
{"isomer": "CC(=O)c1cccc(C(=O)NCN(C)C)c1", "delta_h_relative_to_the_lowest_isomer_listed_kcal_per_mol": 27.8}

**C11H12O4 (±0.2 kcal/mol)**

{"isomer": "C=C[C@@H](OC(=O)C[C@H]1CO1)c1ccco1", "delta_h_relative_to_the_lowest_isomer_listed_kcal_per_mol": 0.0}
{"isomer": "C=C[C@@H](OC(=O)C[C@@H]1CO1)c1ccco1", "delta_h_relative_to_the_lowest_isomer_listed_kcal_per_mol": 0.3}

**C13H8ClN5O2 (±0.3 kcal/mol)**

{"isomer": "O=[N+]([O-])c1nc(Cl)n(/C=N/c2cccc3ccccc23)n1", "delta_h_relative_to_the_lowest_isomer_listed_kcal_per_mol": 0.0}
{"isomer": "O=[N+]([O-])c1nc(Cl)n(/C=N\\c2cccc3ccccc23)n1", "delta_h_relative_to_the_lowest_isomer_listed_kcal_per_mol": 4.6}

**C8H8F3NO (±0.2 kcal/mol)**

{"isomer": "N#C[C@@H]1C=CCC[C@H]1OC(F)(F)F", "delta_h_relative_to_the_lowest_isomer_listed_kcal_per_mol": 0.0}
{"isomer": "N#C[C@@H]1C=CCC[C@@H]1OC(F)(F)F", "delta_h_relative_to_the_lowest_isomer_listed_kcal_per_mol": 0.3}

**C8H16O3 (±0.5 kcal/mol)**

{"isomer": "CC(C)(C)CC(=O)CC(O)O", "delta_h_relative_to_the_lowest_isomer_listed_kcal_per_mol": 0.0}
{"isomer": "CC(=O)[C@@H](O)[C@H](O)CC(C)C", "delta_h_relative_to_the_lowest_isomer_listed_kcal_per_mol": 5.3}
{"isomer": "CCCC(=O)C[C@@H](O)COC", "delta_h_relative_to_the_lowest_isomer_listed_kcal_per_mol": 20.4}
{"isomer": "C=C(C)[C@@H](O)[C@H](O)CCCO", "delta_h_relative_to_the_lowest_isomer_listed_kcal_per_mol": 24.7}
{"isomer": "COCC[C@@H](O)[C@H](O)C1CC1", "delta_h_relative_to_the_lowest_isomer_listed_kcal_per_mol": 41.9}
{"isomer": "COC[C@@H](O)[C@H](O)CC1CC1", "delta_h_relative_to_the_lowest_isomer_listed_kcal_per_mol": 42.9}